Conformers (calculated, isolated molecules, atoms numbered as in the SMILES, hydrogens last, machine-learned potential, ±0.1 kcal/mol)

**NC[C@H]1C[C@H](NC(=O)c2ccnc3[nH]cnc23)N[C@H](Cl)C1**

conformer	shape	energy above the lowest (kcal/mol)
1	H22-N1-C2-C3 -170°; N1-C2-C3-C4 176°; C4-C5-N6-C7 178°; C5-N6-C7-O8 -9°; N6-C7-C9-C10 177°; C2 on C3 equatorial; N6 on C5 axial; Cl20 on C19 axial; hydrogen bond N6-H···N16 2.00 Å	0.00
2	H22-N1-C2-C3 -172°; N1-C2-C3-C4 62°; C4-C5-N6-C7 167°; C5-N6-C7-O8 -1°; N6-C7-C9-C10 177°; C2 on C3 axial; N6 on C5 equatorial; Cl20 on C19 equatorial; hydrogen bond N6-H···N16 2.03 Å	5.99

**NC[C@H]1C[C@@H](NC(=O)c2ccnc3[nH]cnc23)N[C@H](Cl)C1**

conformer	shape	energy above the lowest (kcal/mol)
1	H22-N1-C2-C3 -174°; N1-C2-C3-C4 63°; C4-C5-N6-C7 -175°; C5-N6-C7-O8 1°; N6-C7-C9-C10 -177°; C2 on C3 equatorial; N6 on C5 equatorial; Cl20 on C19 axial; hydrogen bond N6-H···N16 2.03 Å; hydrogen bond N18-H···O8 2.29 Å	0.00
2	H22-N1-C2-C3 167°; N1-C2-C3-C4 62°; C4-C5-N6-C7 -176°; C5-N6-C7-O8 1°; N6-C7-C9-C10 -178°; C2 on C3 equatorial; N6 on C5 equatorial; Cl20 on C19 axial; hydrogen bond N6-H···N16 2.03 Å; hydrogen bond N18-H···O8 2.29 Å	0.68
3	H22-N1-C2-C3 56°; N1-C2-C3-C4 62°; C4-C5-N6-C7 -104°; C5-N6-C7-O8 -3°; N6-C7-C9-C10 176°; C2 on C3 equatorial; N6 on C5 equatorial; Cl20 on C19 axial; hydrogen bond N6-H···N16 2.03 Å	1.29
4	H22-N1-C2-C3 -56°; N1-C2-C3-C4 175°; C4-C5-N6-C7 -86°; C5-N6-C7-O8 -3°; N6-C7-C9-C10 176°; C2 on C3 equatorial; N6 on C5 equatorial; Cl20 on C19 axial; hydrogen bond N6-H···N16 2.04 Å	1.35
5	H22-N1-C2-C3 -61°; N1-C2-C3-C4 -62°; C4-C5-N6-C7 -88°; C5-N6-C7-O8 -3°; N6-C7-C9-C10 176°; C2 on C3 equatorial; N6 on C5 equatorial; Cl20 on C19 axial; hydrogen bond N6-H···N16 2.03 Å	1.92

**NC[C@H]1C[C@H]2[C@H](Cl)[C@H]2[C@@H](F)C1**

conformer	shape	energy above the lowest (kcal/mol)
1	H12-N1-C2-C3 -71°; N1-C2-C3-C4 172°	0.00
2	H12-N1-C2-C3 69°; N1-C2-C3-C4 59°	0.10
3	H12-N1-C2-C3 165°; N1-C2-C3-C4 -66°	0.14
4	H12-N1-C2-C3 -56°; N1-C2-C3-C4 172°	0.45
5	H12-N1-C2-C3 -60°; N1-C2-C3-C4 -67°	0.83

**NC[C@H]1C[C@H]2[C@H](Cl)[C@@H]2[C@@H](F)C1**

conformer	shape	energy above the lowest (kcal/mol)
1	H12-N1-C2-C3 171°; N1-C2-C3-C4 -67°	0.00
2	H12-N1-C2-C3 67°; N1-C2-C3-C4 58°	0.84
3	H12-N1-C2-C3 80°; N1-C2-C3-C4 176°	1.13
4	H12-N1-C2-C3 169°; N1-C2-C3-C4 168°	1.40
5	H12-N1-C2-C3 -54°; N1-C2-C3-C4 -70°	2.42